**Molecules in contact (computed, isolated molecules, best geometry found, against the relaxed molecules far apart, ±0.1 kcal/mol)**

pair: binding energy (kcal/mol); closest contact
- CBr with CCCC: 2.1; H···H 2.52 Å
- N#C[C@@H](N)CN with CSC: 2.6; H···H 2.47 Å
- CCl with CP: 2.7; H···P 3.03 Å
- CC#CCC=O with CCO: 4.8; C···H 2.33 Å
- CC#CSC with CC(N)=O: 5.7; C···H 2.38 Å
- O=C/C=C/C[SiH3] with CC#N: 5.7; O···H 2.40 Å
- CO[SiH2]OCF with NC=O: 6.0; O···H 2.02 Å
- C[S@@](=O)CP with N: 6.8; O···H 2.11 Å
- CSSCF with O=c1cccc[nH]1: 9.2; H···O 2.22 Å
- CC(O)(O)[SiH3] with CN(C)C: 9.8; H···N 1.83 Å
- CNC(=O)C[SiH3] with OC=O: 11.2; O···H 1.72 Å
- O[C@@H]1CS1 with OC=O: 12.9; H···O 1.82 Å